Geometry (calculated, isolated molecules, Å, at the energy minimum)

CCO[C@@H]1CC[C@]2(B(O)O)CSCN[C@]2(C#N)C1, C11H19BN2O3S:

37
CCO[C@@H]1CC[C@]2(B(O)O)CSCN[C@]2(C#N)C1 C11H19BN2O3S
C -0.411 4.724 1.325
C -0.100 3.260 1.518
O 0.137 2.691 0.242
C 0.552 1.339 0.284
C 1.197 1.012 -1.045
C 1.613 -0.455 -1.104
C 0.475 -1.468 -0.844
B 1.118 -2.944 -0.741
O 2.440 -3.016 -0.423
O 0.456 -4.100 -0.987
C -0.535 -1.377 -2.005
S -2.017 -2.409 -1.827
C -2.478 -1.855 -0.174
N -1.364 -1.997 0.744
C -0.235 -1.086 0.493
C 0.694 -1.305 1.622
N 1.386 -1.432 2.540
C -0.631 0.407 0.528
H 0.425 5.228 0.846
H -0.602 5.199 2.286
H -1.292 4.844 0.697
H -0.937 2.757 2.015
H 0.786 3.128 2.148
H 1.289 1.211 1.089
H 2.071 1.648 -1.184
H 0.492 1.269 -1.839
H 2.057 -0.676 -2.076
H 2.399 -0.632 -0.369
H 2.727 -3.929 -0.349
H -0.484 -3.951 -1.161
H -0.058 -1.719 -2.925
H -0.858 -0.351 -2.175
H -3.277 -2.517 0.152
H -2.879 -0.841 -0.245
H -1.688 -1.877 1.696
H -1.371 0.612 -0.246
H -1.097 0.610 1.494

Rotational constants (GHz): 0.614, 0.266, 0.238

CCO[C@@H]1CC[C@@]2(C(=O)OC)SCS[C@@H]2NC[C@@H]1N, C12H22N2O3S2:

41
CCO[C@@H]1CC[C@@]2(C(=O)OC)SCS[C@@H]2NC[C@@H]1N C12H22N2O3S2
C 1.441 -4.350 2.141
C 1.066 -2.892 2.045
O 1.502 -2.404 0.792
C 1.151 -1.040 0.563
C -0.335 -0.952 0.160
C -1.195 0.102 0.869
C -1.181 1.502 0.248
C -1.791 1.564 -1.143
O -1.585 2.452 -1.933
O -2.636 0.552 -1.377
C -3.310 0.630 -2.639
S -2.191 2.598 1.291
C -1.523 4.109 0.573
S 0.258 3.894 0.361
C 0.254 2.060 0.220
N 0.991 1.560 -0.914
C 2.278 0.953 -0.603
C 2.179 -0.561 -0.479
N 1.999 -1.131 -1.806
H 2.516 -4.472 2.025
H 0.944 -4.923 1.361
H 1.147 -4.753 3.109
H 1.542 -2.312 2.845
H -0.018 -2.769 2.152
H 1.318 -0.485 1.498
H -0.424 -0.842 -0.919
H -0.768 -1.925 0.392
H -2.227 -0.246 0.891
H -0.872 0.208 1.909
H -2.589 0.642 -3.451
H -3.915 1.532 -2.685
H -3.934 -0.255 -2.689
H -1.992 4.318 -0.384
H -1.704 4.918 1.277
H 0.737 1.695 1.127
H 1.030 2.247 -1.650
H 2.701 1.371 0.317
H 2.975 1.163 -1.413
H 3.141 -0.915 -0.103
H 1.836 -2.128 -1.735
H 1.185 -0.719 -2.245

Rotational constants (GHz): 0.469, 0.209, 0.198

CCO[C@@H]1CC[C@@]2(C(=O)OC)SCS[C@@H]2NC[C@H]1N, C12H22N2O3S2:

41
CCO[C@@H]1CC[C@@]2(C(=O)OC)SCS[C@@H]2NC[C@H]1N C12H22N2O3S2
C -3.443 3.282 1.452
C -2.572 2.050 1.457
O -2.344 1.661 0.117
C -1.470 0.539 0.009
C -0.011 1.025 0.150
C 0.873 0.302 1.176
C 1.609 -0.934 0.651
C 2.666 -0.616 -0.394
O 3.102 -1.419 -1.183
O 3.109 0.644 -0.308
C 4.175 0.957 -1.211
S 2.482 -1.724 2.035
C 2.735 -3.277 1.155
S 1.220 -3.671 0.253
C 0.598 -1.947 0.083
N 0.207 -1.588 -1.255
C -1.222 -1.519 -1.496
C -1.802 -0.114 -1.335
N -3.251 -0.253 -1.436
H -2.945 4.097 0.932
H -4.387 3.077 0.949
H -3.656 3.597 2.472
H -3.059 1.227 1.993
H -1.622 2.257 1.962
H -1.727 -0.166 0.812
H -0.076 2.068 0.458
H 0.472 1.027 -0.826
H 1.615 1.001 1.558
H 0.266 -0.020 2.027
H 4.426 1.993 -1.016
H 5.028 0.310 -1.022
H 3.848 0.825 -2.239
H 3.572 -3.194 0.467
H 2.920 -4.050 1.897
H -0.284 -1.889 0.721
H 0.718 -2.119 -1.942
H -1.421 -1.845 -2.519
H -1.784 -2.188 -0.834
H -1.374 0.532 -2.114
H -3.684 0.649 -1.298
H -3.508 -0.586 -2.356

Rotational constants (GHz): 0.468, 0.208, 0.188

CCO[C@@H]1CC[C@@]23CCC[C@@H]2SCN(C)[C@@]3(S(N)(=O)=O)S1, C13H24N2O3S3:

45
CCO[C@@H]1CC[C@@]23CCC[C@@H]2SCN(C)[C@@]3(S(N)(=O)=O)S1 C13H24N2O3S3
C -1.505 -4.463 -1.595
C -1.672 -3.322 -0.612
O -0.423 -2.770 -0.200
C 0.223 -1.961 -1.133
C 1.585 -1.615 -0.574
C 1.467 -0.758 0.678
C 0.902 0.673 0.491
C 1.042 1.401 1.848
C 2.539 1.758 1.962
C 3.129 1.638 0.539
C 1.911 1.473 -0.374
S 1.348 3.153 -0.725
C -0.235 2.690 -1.394
N -1.081 1.955 -0.455
C -2.433 1.966 -1.049
C -0.556 0.636 -0.079
S -1.747 -0.010 1.260
N -2.204 1.310 2.121
O -1.061 -0.843 2.191
O -2.908 -0.500 0.591
S -0.695 -0.442 -1.566
H -0.866 -5.239 -1.177
H -2.479 -4.899 -1.817
H -1.074 -4.130 -2.538
H -2.133 -3.670 0.309
H -2.301 -2.529 -1.019
H 0.312 -2.454 -2.107
H 2.173 -1.130 -1.354
H 2.083 -2.551 -0.314
H 2.453 -0.664 1.132
H 0.848 -1.286 1.396
H 0.712 0.765 2.667
H 0.447 2.313 1.834
H 2.660 2.767 2.352
H 3.049 1.086 2.649
H 3.789 0.777 0.450
H 3.711 2.514 0.255
H 2.135 0.980 -1.318
H -0.089 2.126 -2.322
H -0.751 3.617 -1.637
H -2.771 3.001 -1.057
H -2.435 1.593 -2.079
H -3.133 1.362 -0.485
H -2.512 2.070 1.530
H -1.452 1.612 2.727

Rotational constants (GHz): 0.389, 0.233, 0.210

CCO[C@@H]1CC[C@@]23CCC[C@H]2SCN(C)[C@@]3(S(N)(=O)=O)S1, C13H24N2O3S3:

45
CCO[C@@H]1CC[C@@]23CCC[C@H]2SCN(C)[C@@]3(S(N)(=O)=O)S1 C13H24N2O3S3
C 3.998 0.578 3.625
C 3.125 -0.060 2.575
O 2.501 0.983 1.834
C 1.671 0.529 0.812
C 1.357 1.661 -0.129
C 0.465 1.206 -1.278
C -0.936 0.673 -0.902
C -1.815 1.829 -0.394
C -2.143 2.639 -1.665
C -2.013 1.654 -2.853
C -1.712 0.310 -2.189
S -0.834 -0.860 -3.233
C -0.640 -2.099 -1.935
N -0.058 -1.602 -0.686
C 0.613 -2.686 0.014
C -0.767 -0.561 0.037
S -2.401 -1.173 0.740
N -2.035 -2.485 1.641
O -2.915 -0.203 1.650
O -3.191 -1.668 -0.346
S 0.095 -0.050 1.570
H 4.500 -0.189 4.211
H 3.397 1.190 4.295
H 4.751 1.211 3.161
H 2.361 -0.694 3.035
H 3.715 -0.680 1.893
H 2.125 -0.314 0.279
H 2.300 2.030 -0.539
H 0.909 2.471 0.448
H 0.989 0.441 -1.847
H 0.327 2.049 -1.954
H -1.323 2.421 0.375
H -2.731 1.442 0.043
H -3.144 3.059 -1.603
H -1.455 3.475 -1.786
H -2.921 1.593 -3.449
H -1.204 1.945 -3.523
H -2.651 -0.155 -1.898
H 0.056 -2.833 -2.337
H -1.603 -2.586 -1.767
H 1.503 -2.964 -0.552
H -0.004 -3.590 0.108
H 0.913 -2.367 1.007
H -1.418 -2.286 2.417
H -1.760 -3.287 1.096

Rotational constants (GHz): 0.360, 0.216, 0.189

CCO[C@@H]1CC[C@@]23CCC[C@H]2SCN(C)[C@]3(S(N)(=O)=O)S1, C13H24N2O3S3:

45
CCO[C@@H]1CC[C@@]23CCC[C@H]2SCN(C)[C@]3(S(N)(=O)=O)S1 C13H24N2O3S3
C -0.141 -2.402 4.573
C -0.673 -2.270 3.168
O 0.384 -1.801 2.343
C 0.058 -1.757 0.981
C 1.398 -1.659 0.218
C 1.611 -0.646 -0.922
C 0.827 0.630 -0.653
C 1.277 1.193 0.719
C 2.662 1.812 0.393
C 2.658 2.130 -1.130
C 1.199 1.889 -1.458
S 0.553 1.895 -3.120
C -1.161 2.055 -2.501
N -1.380 1.526 -1.149
C -2.730 1.809 -0.690
C -0.693 0.324 -0.800
S -1.170 -1.076 -2.057
N -2.815 -0.967 -1.893
O -0.925 -0.725 -3.424
O -0.718 -2.356 -1.586
S -1.257 -0.422 0.755
H 0.692 -3.102 4.598
H 0.206 -1.438 4.938
H -0.922 -2.765 5.238
H -1.510 -1.564 3.137
H -1.028 -3.233 2.786
H -0.469 -2.665 0.699
H 1.601 -2.659 -0.162
H 2.133 -1.459 0.996
H 2.678 -0.433 -0.962
H 1.352 -1.068 -1.891
H 0.570 1.961 1.036
H 1.332 0.458 1.516
H 3.460 1.113 0.641
H 2.831 2.710 0.983
H 2.952 3.155 -1.348
H 3.322 1.469 -1.686
H 0.658 2.698 -0.965
H -1.801 1.567 -3.242
H -1.418 3.114 -2.453
H -2.858 2.892 -0.686
H -3.502 1.361 -1.319
H -2.857 1.452 0.329
H -3.229 -1.178 -2.792
H -3.158 -1.569 -1.158

Rotational constants (GHz): 0.378, 0.233, 0.189